Electron affinities of radicals (computed, isolated molecules, 298.15 K, ±0.5 kcal/mol)

radical: anion | electron affinity (kcal/mol)
COC1CN([O])CCO1: COC1CN([O-])CCO1 | 17.9
C=CN1CCC([NH])CC1=O: C=CN1CCC([NH-])CC1=O | 32.4
CC(C)C(O)C=CC(=O)C[NH]: CC(C)C(O)C=CC(=O)C[NH-] | 36.8
CC(C)(C)c1cccc(C(=O)O[CH]C#N)c1: CC(C)(C)c1cccc(C(=O)O[CH-]C#N)c1 | 42.2
CC(C)C(O)C=CC(=O)[CH]N: CC(C)C(O)C=CC(=O)[CH-]N | 42.7
C=CN1CCC(N)[CH]C1=O: C=CN1CCC(N)[CH-]C1=O | 44.3
CC(C)C[S]: CC(C)C[S-] | 46.4
[O]CC1C=C1c1ccc(Cl)cc1: [O-]CC1C=C1c1ccc(Cl)cc1 | 49.7
CSCNC(=O)[C](N)C(C)=O: CSCNC(=O)[C-](N)C(C)=O | 50.1
N#Cc1ccc(CC[O])cc1: N#Cc1ccc(CC[O-])cc1 | 57.2
[CH2]C(=O)C(N)C(=O)NCSC: [CH2-]C(=O)C(N)C(=O)NCSC | 58.7
CC(C)C([O])C=CC(=O)CN: CC(C)C([O-])C=CC(=O)CN | 60.0
[NH]C(=S)CC1CO1: [NH-]C(=S)CC1CO1 | 69.6
COc1nnccc1[O]: COc1nnccc1[O-] | 70.1
[C]#CC1CCCC(N(C)C)O1: [C-]#CC1CCCC(N(C)C)O1 | 74.1
CSC[N]C(=O)C(N)C(C)=O: CSC[N-]C(=O)C(N)C(C)=O | 80.0